# Conformers, computed (gas phase, atoms numbered as in the SMILES, hydrogens last, ±0.1 kcal/mol)

## O=C(O)CC=C=C[C@@H]1CO1

conformer: shape, relative energy (kcal/mol)
1: O1-C2-O3-H11 0°; O1-C2-C4-C5 11°; C2-C4-C5-C6 131°; C6-C7-C8-C9 -153°, 0.00
2: O1-C2-O3-H11 0°; O1-C2-C4-C5 5°; C2-C4-C5-C6 132°; C6-C7-C8-C9 -153°, 0.02
3: O1-C2-O3-H11 -1°; O1-C2-C4-C5 -13°; C2-C4-C5-C6 -133°; C6-C7-C8-C9 -155°, 0.09
4: O1-C2-O3-H11 1°; O1-C2-C4-C5 14°; C2-C4-C5-C6 133°; C6-C7-C8-C9 -151°, 0.25

## CC[C@]1(S(=O)(=O)C2CCNCC2)[C@H](OC)[C@@H]1OCN(C)C

1: C1-C2-C3-S4 88°; C2-C3-S4-O5 50°; C3-S4-C7-C8 179°; C3-C13-O14-C15 -149°; C13-C16-O17-C18 -156°; S4 on C7 equatorial, 0.00
2: C1-C2-C3-S4 51°; C2-C3-S4-O5 -61°; C3-S4-C7-C8 -178°; C3-C13-O14-C15 99°; C13-C16-O17-C18 83°; S4 on C7 equatorial, 0.30
3: C1-C2-C3-S4 -90°; C2-C3-S4-O5 177°; C3-S4-C7-C8 60°; C3-C13-O14-C15 -153°; C13-C16-O17-C18 174°; S4 on C7 equatorial, 0.77
4: C1-C2-C3-S4 62°; C2-C3-S4-O5 174°; C3-S4-C7-C8 151°; C3-C13-O14-C15 107°; C13-C16-O17-C18 -161°; S4 on C7 equatorial, 0.79
5: C1-C2-C3-S4 51°; C2-C3-S4-O5 -61°; C3-S4-C7-C8 -178°; C3-C13-O14-C15 99°; C13-C16-O17-C18 74°; S4 on C7 equatorial, 1.64

## CCCC(=C=O)[S@@](C)=O

1: C1-C2-C3-C4 60°; C2-C3-C4-C5 -110°; C3-C4-S7-C8 166°, 0.00
2: C1-C2-C3-C4 -179°; C2-C3-C4-C5 -98°; C3-C4-S7-C8 170°, 0.42
3: C1-C2-C3-C4 178°; C2-C3-C4-C5 112°; C3-C4-S7-C8 174°, 0.59
4: C1-C2-C3-C4 175°; C2-C3-C4-C5 107°; C3-C4-S7-C8 173°, 0.60
5: C1-C2-C3-C4 61°; C2-C3-C4-C5 81°; C3-C4-S7-C8 168°, 1.24

## CC(C)COC(=O)[C@@H](O)N(C)C

1: C1-C2-C4-O5 -61°; C2-C4-O5-C6 179°; C4-O5-C6-O7 -1°; O5-C6-C8-O9 167°; C6-C8-O9-H23 15°; hydrogen bond O9-H···O7 2.05 Å, 0.00
2: C1-C2-C4-O5 61°; C2-C4-O5-C6 107°; C4-O5-C6-O7 0°; O5-C6-C8-O9 167°; C6-C8-O9-H23 16°; hydrogen bond O9-H···O7 2.06 Å, 0.76
3: C1-C2-C4-O5 -63°; C2-C4-O5-C6 173°; C4-O5-C6-O7 0°; O5-C6-C8-O9 165°; C6-C8-O9-H23 12°; hydrogen bond O9-H···O7 2.05 Å, 1.79
4: C1-C2-C4-O5 -62°; C2-C4-O5-C6 -171°; C4-O5-C6-O7 -2°; O5-C6-C8-O9 140°; C6-C8-O9-H23 48°, 2.42
5: C1-C2-C4-O5 61°; C2-C4-O5-C6 87°; C4-O5-C6-O7 1°; O5-C6-C8-O9 -19°; C6-C8-O9-H23 28°, 2.69